Conformers (computed, gas phase, atoms numbered as in the SMILES, hydrogens last, ±0.1 kcal/mol)

OB(O)c1ccc2nncnc2c1CO[C@H]1CC[C@@H]2OCCC[C@H]21

| conformer | shape | energy above the lowest (kcal/mol) |
| --- | --- | --- |
| 1 | H25-O1-B2-O3 -1°; O1-B2-O3-H26 176°; O1-B2-C4-C5 -28°; C12-C13-C14-O15 -108°; C13-C14-O15-C16 169°; C18 on C19 equatorial; C16 on C24 equatorial; hydrogen bond O3-H···O15 1.77 Å | 0.00 |
| 2 | H25-O1-B2-O3 3°; O1-B2-O3-H26 -6°; O1-B2-C4-C5 -43°; C12-C13-C14-O15 126°; C13-C14-O15-C16 174°; C18 on C19 equatorial; C16 on C24 equatorial | 7.14 |
| 3 | H25-O1-B2-O3 7°; O1-B2-O3-H26 -3°; O1-B2-C4-C5 -123°; C12-C13-C14-O15 -136°; C13-C14-O15-C16 -165°; C18 on C19 equatorial; C16 on C24 equatorial | 7.90 |
| 4 | H25-O1-B2-O3 -9°; O1-B2-O3-H26 2°; O1-B2-C4-C5 127°; C12-C13-C14-O15 135°; C13-C14-O15-C16 -98°; C18 on C19 equatorial; C16 on C24 equatorial | 8.03 |

CC(=O)N[C@H]1[C@H]2[C@@H]3C[C@]3(NN)[C@H](OC3CCSCC3)[C@]2(Br)C[C@H]1Br

| conformer | shape | energy above the lowest (kcal/mol) |
| --- | --- | --- |
| 1 | C1-C2-N4-C5 169°; C2-N4-C5-C6 145°; C8-C9-N10-N11 156°; C9-N10-N11-H35 -82°; C9-C12-O13-C14 66°; O13 on C14 axial | 0.00 |
| 2 | C1-C2-N4-C5 174°; C2-N4-C5-C6 141°; C8-C9-N10-N11 -72°; C9-N10-N11-H35 84°; C9-C12-O13-C14 87°; O13 on C14 equatorial | 1.32 |
| 3 | C1-C2-N4-C5 170°; C2-N4-C5-C6 144°; C8-C9-N10-N11 -87°; C9-N10-N11-H35 -34°; C9-C12-O13-C14 73° | 2.67 |
| 4 | C1-C2-N4-C5 171°; C2-N4-C5-C6 141°; C8-C9-N10-N11 -91°; C9-N10-N11-H35 149°; C9-C12-O13-C14 93° | 3.46 |
| 5 | C1-C2-N4-C5 -11°; C2-N4-C5-C6 153°; C8-C9-N10-N11 -63°; C9-N10-N11-H35 -88°; C9-C12-O13-C14 150°; O13 on C14 axial | 3.99 |

CC(=O)CCC(=O)S(C)(=O)=O

| conformer | shape | energy above the lowest (kcal/mol) |
| --- | --- | --- |
| 1 | C1-C2-C4-C5 169°; C2-C4-C5-C6 -67°; C4-C5-C6-O7 -4°; C5-C6-S8-C9 -172° | 0.00 |
| 2 | C1-C2-C4-C5 -169°; C2-C4-C5-C6 -58°; C4-C5-C6-O7 -45°; C5-C6-S8-C9 -140° | 0.46 |
| 3 | C1-C2-C4-C5 180°; C2-C4-C5-C6 39°; C4-C5-C6-O7 -138°; C5-C6-S8-C9 -151° | 0.61 |
| 4 | C1-C2-C4-C5 -175°; C2-C4-C5-C6 -175°; C4-C5-C6-O7 6°; C5-C6-S8-C9 -177° | 1.16 |

Clc1ccc(-c2ccc(C3CCC3)o2)cc1

| conformer | shape | energy above the lowest (kcal/mol) |
| --- | --- | --- |
| 1 | C4-C5-C6-C7 0°; C8-C9-C10-C11 -127° | 0.00 |
| 2 | C4-C5-C6-C7 3°; C8-C9-C10-C11 -7° | 1.25 |
| 3 | C4-C5-C6-C7 179°; C8-C9-C10-C11 -134° | 1.25 |
| 4 | C4-C5-C6-C7 -1°; C8-C9-C10-C11 -52° | 1.34 |

COC(=O)Nc1csc(O[C@H]2CC[C@@H](O)[C@H]2C(F)F)c1

| conformer | shape | energy above the lowest (kcal/mol) |
| --- | --- | --- |
| 1 | C1-O2-C3-O4 0°; O2-C3-N5-C6 -179°; C3-N5-C6-C7 173°; S8-C9-O10-C11 177°; C9-O10-C11-C12 78° | 0.00 |
| 2 | C1-O2-C3-O4 1°; O2-C3-N5-C6 180°; C3-N5-C6-C7 -178°; S8-C9-O10-C11 -179°; C9-O10-C11-C12 77° | 0.03 |
| 3 | C1-O2-C3-O4 0°; O2-C3-N5-C6 179°; C3-N5-C6-C7 2°; S8-C9-O10-C11 -105°; C9-O10-C11-C12 84° | 0.48 |
| 4 | C1-O2-C3-O4 -1°; O2-C3-N5-C6 -178°; C3-N5-C6-C7 -3°; S8-C9-O10-C11 179°; C9-O10-C11-C12 75° | 1.96 |
| 5 | C1-O2-C3-O4 0°; O2-C3-N5-C6 -179°; C3-N5-C6-C7 177°; S8-C9-O10-C11 -44°; C9-O10-C11-C12 157° | 3.66 |

COC(=O)Nc1csc(O[C@H]2CC[C@@H](O)[C@@H]2C(F)F)c1

| conformer | shape | energy above the lowest (kcal/mol) |
| --- | --- | --- |
| 1 | C1-O2-C3-O4 0°; O2-C3-N5-C6 179°; C3-N5-C6-C7 0°; S8-C9-O10-C11 24°; C9-O10-C11-C12 74° | 0.00 |
| 2 | C1-O2-C3-O4 -1°; O2-C3-N5-C6 179°; C3-N5-C6-C7 0°; S8-C9-O10-C11 24°; C9-O10-C11-C12 73° | 0.16 |
| 3 | C1-O2-C3-O4 0°; O2-C3-N5-C6 179°; C3-N5-C6-C7 0°; S8-C9-O10-C11 171°; C9-O10-C11-C12 160° | 0.24 |
| 4 | C1-O2-C3-O4 -1°; O2-C3-N5-C6 -180°; C3-N5-C6-C7 0°; S8-C9-O10-C11 179°; C9-O10-C11-C12 77° | 0.37 |
| 5 | C1-O2-C3-O4 0°; O2-C3-N5-C6 -179°; C3-N5-C6-C7 0°; S8-C9-O10-C11 180°; C9-O10-C11-C12 78° | 0.53 |